Enthalpies of isomers, calculated (gas phase, 298.15 K)

**C20H29NS (±0.014 eV)**

isomer: relative enthalpy (eV)
C[C@@H](c1ccccn1)[C@@H]1CCS[C@H]2CCCC[C@H]3CCC[C@]321: 0.000
C[C@@H](c1ccccn1)[C@H]1CCS[C@@H]2CCCC[C@@H]3CCC[C@@]312: 0.017
C[C@@H](c1ccccn1)[C@@H]1CCS[C@H]2CCCC[C@H]3CCC[C@@]321: 0.057
C[C@@H](c1ccccn1)[C@@H]1CCS[C@@H]2CCCC[C@H]3CCC[C@@]321: 0.402

**C6H9BrOS (±0.008 eV)**

C[S@@](=O)/C=C(\Br)C1CC1: 0.000
C[S@@](=O)/C=C(/Br)C1CC1: 0.048

**C12H23N3OS (±0.03 eV)**

CC(=O)[C@@]1(CN)S[C@@H](N)N[C@H]2CC[C@@H](C)C[C@H]21: 0.000
CC(C)N1CCCN[C@@H]2SCC[C@@H](C(N)=O)[C@@H]21: 0.103
N[C@@H]1SCC[C@@]2(OCC3CCCC3)NCN[C@@H]12: 0.699
NC[C@@H]1CCSC[C@@H]1NCN1CC[C@H]2CO[C@H]21: 1.719

**C5H8N6O (±0.01 eV)**

Cc1nnnc(/C=N/O)c1NN: 0.000
Cc1nnnc(/C=N\O)c1NN: 0.168

**C7H12OS (±0.008 eV)**

C1CO[C@@H]2CCS[C@@H]2C1: 0.000
C1CO[C@@H]2CCS[C@H]2C1: 0.091

**C2H3N5O (±0.016 eV)**

NC(=O)c1nn[nH]n1: 0.000
O/N=C/n1ncnn1: 2.505

**C12H11F3O3 (±0.012 eV)**

COC(=O)CO/C=C\c1ccc(C(F)(F)F)cc1: 0.000
COC(=O)CO/C=C/c1ccc(C(F)(F)F)cc1: 0.000

**C8H17N (±0.008 eV)**

CC(C)C/C=C/N(C)C: 0.000
CC(C)C/C=C\N(C)C: 0.202